Bonds broken and formed, computed (gas phase, 298.15 K, bond dissociation enthalpies in kJ/mol, ±2 kJ/mol)

COCC#CCC(C)=O + C → CC(C)=O + CC#CCOC
Broken: C-C in COCC#CCC(C)=O 299.1, C-H in C 438.0
Formed: C-C in CC(C)=O 352.2, C-H in CC#CCOC 381.4
ΔH = 737.1 - 733.6 = 3.5 kJ/mol

COc1ccc(C2C=CC3=CC=CC32)cc1 + Cl → COc1ccc(C2C=CC3=CC=CC32)c(Cl)c1 + [H][H]
Broken: C-H in COc1ccc(C2C=CC3=CC=CC32)cc1 470.6, Cl-H in Cl 431.1
Formed: C-Cl in COc1ccc(C2C=CC3=CC=CC32)c(Cl)c1 405.5, H-H in [H][H] 435.4
ΔH = 901.7 - 840.9 = 60.8 kJ/mol

NCNCC1CC1 + BrBr → NBr + BrCNCC1CC1
Broken: N-C in NCNCC1CC1 337.0, Br-Br in BrBr 192.5
Formed: N-Br in NBr 217.8, C-Br in BrCNCC1CC1 288.9
ΔH = 529.5 - 506.7 = 22.8 kJ/mol